Computed conformers of OC[C@H](COC(F)(F)F)[C@@H]1CO1 (isolated molecules, atoms numbered as in the SMILES, hydrogens last, from a machine-learned potential, ±0.004 eV)

conformer	shape	energy above the lowest (eV)
1	H13-O1-C2-C3 -62°; O1-C2-C3-C4 -163°; C2-C3-C4-O5 -59°; C3-C4-O5-C6 -179°; C4-O5-C6-F7 -59°; hydrogen bond O1-H···O12 2.06 Å	0.000
2	H13-O1-C2-C3 -62°; O1-C2-C3-C4 -167°; C2-C3-C4-O5 178°; C3-C4-O5-C6 176°; C4-O5-C6-F7 179°; hydrogen bond O1-H···O12 2.04 Å	0.015
3	H13-O1-C2-C3 -89°; O1-C2-C3-C4 56°; C2-C3-C4-O5 56°; C3-C4-O5-C6 -177°; C4-O5-C6-F7 -59°	0.029
4	H13-O1-C2-C3 -177°; O1-C2-C3-C4 -169°; C2-C3-C4-O5 -58°; C3-C4-O5-C6 -176°; C4-O5-C6-F7 -59°	0.037
5	H13-O1-C2-C3 -88°; O1-C2-C3-C4 53°; C2-C3-C4-O5 45°; C3-C4-O5-C6 95°; C4-O5-C6-F7 -177°	0.058